Enthalpies of homolysis (calculated, isolated molecules, 298.15 K, some bonds left out, from a machine-learned potential, ±0.5 kcal/mol)

CS(=O)(=O)BCCF:

| bond | radicals formed | enthalpy of homolysis (kcal/mol) |
| --- | --- | --- |
| C-S | methyl radical ([CH3]) + O=[S](=O)BCCF | 65.2 |
| B-S | C[S](=O)=O + [BH]CCF | 79.9 |
| C-C | [CH2]BS(C)(=O)=O + [CH2]F | 83.3 |
| C-H | CS(=O)(=O)B[CH]CF + hydrogen atom ([H]) | 89.4 |
| C-H | CS(=O)(=O)BC[CH]F + hydrogen atom ([H]) | 100.0 |
| C-H | [CH2]S(=O)(=O)BCCF + hydrogen atom ([H]) | 104.3 |
| B-H | CS(=O)(=O)[B]CCF + hydrogen atom ([H]) | 104.4 |

CS(=O)(=O)BCc1ccc([N+](=O)[O-])cc1:

| bond | radicals formed | enthalpy of homolysis (kcal/mol) |
| --- | --- | --- |
| C-S | methyl radical ([CH3]) + O=[N+]([O-])c1ccc(CB[S](=O)=O)cc1 | 65.1 |
| B-S | C[S](=O)=O + [BH]Cc1ccc([N+](=O)[O-])cc1 | 82.1 |
| C-H | CS(=O)(=O)B[CH]c1ccc([N+](=O)[O-])cc1 + hydrogen atom ([H]) | 82.3 |
| C-C | [CH2]BS(C)(=O)=O + O=[N+]([O-])c1cc[c]cc1 | 96.3 |
| C-H | [CH2]S(=O)(=O)BCc1ccc([N+](=O)[O-])cc1 + hydrogen atom ([H]) | 104.2 |
| B-H | CS(=O)(=O)[B]Cc1ccc([N+](=O)[O-])cc1 + hydrogen atom ([H]) | 105.5 |
| C-H | CS(=O)(=O)BCc1[c]cc([N+](=O)[O-])cc1 + hydrogen atom ([H]) | 115.2 |
| C-H | CS(=O)(=O)BCc1c[c]c([N+](=O)[O-])cc1 + hydrogen atom ([H]) | 115.6 |